# Conformers (calculated, isolated molecules, atoms numbered as in the SMILES, hydrogens last, ±0.004 eV)

## COC(=O)[C@H]1CCCC[C@]2(C(=O)OC)[C@H](C(C)(C)C)CCC[C@H]12

conformer: shape | relative energy (eV)
- 1: C1-O2-C3-O4 -7°; O2-C3-C5-C6 167°; C9-C10-C11-O12 -174°; C10-C11-O13-C14 177°; C10-C15-C16-C17 -90°; C9 on C10 axial; C11 on C10 equatorial; C16 on C15 equatorial; C5 on C23 equatorial | 0.000
- 2: C1-O2-C3-O4 -2°; O2-C3-C5-C6 172°; C9-C10-C11-O12 -18°; C10-C11-O13-C14 -178°; C10-C15-C16-C17 -173°; C9 on C10 axial; C11 on C10 equatorial; C16 on C15 equatorial; C5 on C23 equatorial | 0.033
- 3: C1-O2-C3-O4 -2°; O2-C3-C5-C6 153°; C9-C10-C11-O12 -5°; C10-C11-O13-C14 -177°; C10-C15-C16-C17 160°; C9 on C10 axial; C11 on C10 equatorial; C16 on C15 equatorial; C5 on C23 equatorial | 0.093
- 4: C1-O2-C3-O4 5°; O2-C3-C5-C6 -1°; C9-C10-C11-O12 163°; C10-C11-O13-C14 178°; C10-C15-C16-C17 179°; C9 on C10 axial; C11 on C10 equatorial; C16 on C15 equatorial; C5 on C23 equatorial | 0.135

## COC(=O)[C@H]1CCCC[C@]2(C(=O)OC)[C@H]1CCC[C@H]2C(C)(C)C

- 1: C1-O2-C3-O4 -1°; O2-C3-C5-C6 170°; C9-C10-C11-O12 -137°; C10-C11-O13-C14 -179°; C18-C19-C20-C21 85°; C9 on C10 axial; C11 on C10 equatorial; C5 on C15 equatorial; C20 on C19 axial | 0.000
- 2: C1-O2-C3-O4 -2°; O2-C3-C5-C6 168°; C9-C10-C11-O12 39°; C10-C11-O13-C14 179°; C18-C19-C20-C21 85°; C9 on C10 axial; C11 on C10 equatorial; C5 on C15 equatorial; C20 on C19 axial | 0.061
- 3: C1-O2-C3-O4 -1°; O2-C3-C5-C6 156°; C9-C10-C11-O12 19°; C10-C11-O13-C14 -180°; C18-C19-C20-C21 -66° | 0.082
- 4: C1-O2-C3-O4 1°; O2-C3-C5-C6 64°; C9-C10-C11-O12 -154°; C10-C11-O13-C14 180°; C18-C19-C20-C21 179° | 0.123
- 5: C1-O2-C3-O4 2°; O2-C3-C5-C6 -122°; C9-C10-C11-O12 -136°; C10-C11-O13-C14 -179°; C18-C19-C20-C21 -153°; C9 on C10 axial; C11 on C10 equatorial; C5 on C15 equatorial; C20 on C19 axial | 0.227

## COC(=O)[C@H]1CCCC[C@]2(C(=O)OC)[C@H]1CCC[C@@H]2C(C)(C)C

- 1: C1-O2-C3-O4 1°; O2-C3-C5-C6 66°; C9-C10-C11-O12 -4°; C10-C11-O13-C14 179°; C18-C19-C20-C21 -44°; C9 on C10 axial; C11 on C10 equatorial; C5 on C15 equatorial; C20 on C19 equatorial | 0.000
- 2: C1-O2-C3-O4 -3°; O2-C3-C5-C6 142°; C9-C10-C11-O12 176°; C10-C11-O13-C14 -179°; C18-C19-C20-C21 -168°; C9 on C10 axial; C11 on C10 equatorial; C5 on C15 equatorial; C20 on C19 equatorial | 0.025
- 3: C1-O2-C3-O4 1°; O2-C3-C5-C6 -95°; C9-C10-C11-O12 178°; C10-C11-O13-C14 -179°; C18-C19-C20-C21 75°; C9 on C10 axial; C11 on C10 equatorial; C5 on C15 equatorial; C20 on C19 equatorial | 0.067
- 4: C1-O2-C3-O4 1°; O2-C3-C5-C6 -44°; C9-C10-C11-O12 -5°; C10-C11-O13-C14 173°; C18-C19-C20-C21 -168°; C9 on C10 axial; C11 on C10 equatorial; C5 on C15 equatorial; C20 on C19 equatorial | 0.083

## COC(=O)[C@H]1CCCC[C@]2(C(=O)OC)[C@@H]1CCC[C@@H]2C(C)(C)C

- 1: C1-O2-C3-O4 -3°; O2-C3-C5-C6 148°; C9-C10-C11-O12 -3°; C10-C11-O13-C14 175°; C18-C19-C20-C21 -175° | 0.000
- 2: C1-O2-C3-O4 2°; O2-C3-C5-C6 -41°; C9-C10-C11-O12 -1°; C10-C11-O13-C14 173°; C18-C19-C20-C21 -50° | 0.033
- 3: C1-O2-C3-O4 -3°; O2-C3-C5-C6 147°; C9-C10-C11-O12 173°; C10-C11-O13-C14 -180°; C18-C19-C20-C21 -50° | 0.038
- 4: C1-O2-C3-O4 1°; O2-C3-C5-C6 -61°; C9-C10-C11-O12 -115°; C10-C11-O13-C14 -177°; C18-C19-C20-C21 -88°; C9 on C10 equatorial; C11 on C10 axial; C5 on C15 equatorial; C20 on C19 axial | 0.057

## COC(=O)[C@H]1CCCC[C@@H]2CCC[C@]21C(=O)Nc1ccccc1

- 1: C1-O2-C3-O4 1°; O2-C3-C5-C6 -29°; C13-C14-C15-O16 -104°; C14-C15-N17-C18 -178°; C15-N17-C18-C19 178°; hydrogen bond N17-H···O4 1.92 Å | 0.000
- 2: C1-O2-C3-O4 1°; O2-C3-C5-C6 -26°; C13-C14-C15-O16 -101°; C14-C15-N17-C18 -179°; C15-N17-C18-C19 177°; hydrogen bond N17-H···O4 1.91 Å | 0.024
- 3: C1-O2-C3-O4 -3°; O2-C3-C5-C6 152°; C13-C14-C15-O16 -101°; C14-C15-N17-C18 -177°; C15-N17-C18-C19 -3° | 0.082
- 4: C1-O2-C3-O4 -1°; O2-C3-C5-C6 121°; C13-C14-C15-O16 -87°; C14-C15-N17-C18 -176°; C15-N17-C18-C19 -1° | 0.151

## COC(=O)[C@H]1CCCC[C@@H]2CCC[C@@]21C(=O)Nc1ccccc1

- 1: C1-O2-C3-O4 -2°; O2-C3-C5-C6 163°; C13-C14-C15-O16 148°; C14-C15-N17-C18 -172°; C15-N17-C18-C19 5° | 0.000
- 2: C1-O2-C3-O4 0°; O2-C3-C5-C6 80°; C13-C14-C15-O16 -21°; C14-C15-N17-C18 176°; C15-N17-C18-C19 -170°; hydrogen bond N17-H···O4 2.02 Å | 0.012
- 3: C1-O2-C3-O4 -1°; O2-C3-C5-C6 42°; C13-C14-C15-O16 -80°; C14-C15-N17-C18 -175°; C15-N17-C18-C19 174° | 0.046
- 4: C1-O2-C3-O4 7°; O2-C3-C5-C6 -45°; C13-C14-C15-O16 -23°; C14-C15-N17-C18 169°; C15-N17-C18-C19 10° | 0.048